## Bonds broken and formed, computed (isolated molecules, 298.15 K, bond dissociation enthalpies in kJ/mol, from a machine-learned potential, ±2 kJ/mol)

COCCCCN + chlorine (ClCl) -> COCCl + NCCCCl
Broken: C-C in COCCCCN 361.4, Cl-Cl in chlorine (ClCl) 242.0
Formed: C-Cl in COCCl 349.0, C-Cl in NCCCCl 358.3
ΔH = 603.4 - 707.3 = -103.9 kJ/mol

CP(C)C(CN)CC#N + hydrogen ([H][H]) -> acetonitrile (CC#N) + CP(C)CCN
Broken: C-C in CP(C)C(CN)CC#N 325.0, H-H in hydrogen ([H][H]) 435.4
Formed: C-H in acetonitrile (CC#N) 403.1, C-H in CP(C)CCN 399.9
ΔH = 760.4 - 803.0 = -42.6 kJ/mol

CSCC(O)CN + hydrogen sulfide (S) -> CSCS + ethanolamine (NCCO)
Broken: C-C in CSCC(O)CN 326.6, S-H in hydrogen sulfide (S) 380.5
Formed: C-S in CSCS 280.5, C-H in ethanolamine (NCCO) 392.3
ΔH = 707.1 - 672.8 = 34.3 kJ/mol

CSCCCN + hydrogen bromide (Br) -> NCCBr + dimethyl sulfide (CSC)
Broken: C-C in CSCCCN 343.2, Br-H in hydrogen bromide (Br) 364.7
Formed: C-Br in NCCBr 302.4, C-H in dimethyl sulfide (CSC) 391.1
ΔH = 707.9 - 693.5 = 14.4 kJ/mol